# Enthalpies of homolysis of N=C(O)CCCO, calculated (gas phase, 298.15 K, from a machine-learned potential, ±0.019 eV)

| bond | radicals formed | enthalpy of homolysis (eV) |
| --- | --- | --- |
| C-O | N=[C]CCCO + hydroxyl radical ([OH]) | 4.657 |
| C-C | N=[C]O + [CH2]CCO | 4.168 |
| C-C | [CH2]C(=N)O + [CH2]CO | 3.636 |
| C-C | [CH2]CC(=N)O + [CH2]O | 3.771 |
| C-O | [CH2]CCC(=N)O + hydroxyl radical ([OH]) | 4.128 |
| N-H | [N]=C(O)CCCO + hydrogen atom ([H]) | 4.302 |
| O-H | N=C([O])CCCO + hydrogen atom ([H]) | 4.338 |
| C-H | N=C(O)[CH]CCO + hydrogen atom ([H]) | 4.016 |
| C-H | N=C(O)C[CH]CO + hydrogen atom ([H]) | 4.322 |
| C-H | N=C(O)CC[CH]O + hydrogen atom ([H]) | 4.129 |
| O-H | N=C(O)CCC[O] + hydrogen atom ([H]) | 4.565 |